**Reaction thermochemistry, computed (gas phase, 298.15 K, machine-learned potential, ±1 kcal/mol)**

{"reaction": "O=S(=O)(NC1CCCNCN1)c1ccccc1 + ClCl ⇌ O=S(=O)(NC1CCCNCN1)c1cccc(Cl)c1 + Cl", "type": "chlorination of the aromatic ring", "heat_of_reaction_kcal_per_mol": -27.8}
{"reaction": "O=S(=O)(NC1CCCNCN1)c1ccccc1 + ClCl ⇌ O=S(=O)(NC1CCCNC(Cl)N1)c1ccccc1 + Cl", "type": "chlorination of a saturated carbon", "heat_of_reaction_kcal_per_mol": -35.5}
{"reaction": "O=S(=O)(NC1CCCNCN1)c1ccccc1 + O[N+](=O)[O-] ⇌ O=[N+]([O-])c1ccc(S(=O)(=O)NC2CCCNCN2)cc1 + O", "type": "nitration of the aromatic ring with nitric acid", "heat_of_reaction_kcal_per_mol": -29.4}
{"reaction": "O=S(=O)(NC1CCCNCN1)c1ccccc1 + ClCl ⇌ O=S(=O)(NC1(Cl)CCCNCN1)c1ccccc1 + Cl", "type": "chlorination of a saturated carbon", "heat_of_reaction_kcal_per_mol": -33.3}
{"reaction": "O=S(=O)(NC1CCCNCN1)c1ccccc1 + ClCl ⇌ O=S(=O)(NC1CCCNCN1)c1ccc(Cl)cc1 + Cl", "type": "chlorination of the aromatic ring", "heat_of_reaction_kcal_per_mol": -29.3}
{"reaction": "O=S(=O)(NC1CCCNCN1)c1ccccc1 + O[N+](=O)[O-] ⇌ O=[N+]([O-])c1cccc(S(=O)(=O)NC2CCCNCN2)c1 + O", "type": "nitration of the aromatic ring with nitric acid", "heat_of_reaction_kcal_per_mol": -29.2}
{"reaction": "O=S(=O)(NC1CCCNCNC1)C1CC(F)NCO1 + ClCl ⇌ O=S(=O)(NC1CCCNC(Cl)NC1)C1CC(F)NCO1 + Cl", "type": "chlorination of a saturated carbon", "heat_of_reaction_kcal_per_mol": -34.9}
{"reaction": "O=S(=O)(NC1CCCNCNC1)C1CC(F)NCO1 + ClCl ⇌ O=S(=O)(NC1(Cl)CCCNCNC1)C1CC(F)NCO1 + Cl", "type": "chlorination of a saturated carbon", "heat_of_reaction_kcal_per_mol": -28.2}
{"reaction": "O=S(=O)(NC1CCCO1)c1ccc2nnncc2c1 + ClCl ⇌ O=S(=O)(NC1CCCO1)c1cc(Cl)c2nnncc2c1 + Cl", "type": "chlorination of the aromatic ring", "heat_of_reaction_kcal_per_mol": -25.8}
{"reaction": "O=S(=O)(NC1CCCO1)c1ccc2nnncc2c1 + ClCl ⇌ O=S(=O)(NC1(Cl)CCCO1)c1ccc2nnncc2c1 + Cl", "type": "chlorination of a saturated carbon", "heat_of_reaction_kcal_per_mol": -31.1}
{"reaction": "O=S(=O)(NC1CCCO1)c1ccc2nnncc2c1 + O[N+](=O)[O-] ⇌ O=[N+]([O-])c1cc(S(=O)(=O)NC2CCCO2)cc2cnnnc12 + O", "type": "nitration of the aromatic ring with nitric acid", "heat_of_reaction_kcal_per_mol": -20.1}
{"reaction": "O=S(=O)(NC1CCCO1)c1ccc2nnncc2c1 + ClCl ⇌ O=S(=O)(NC1CCCO1)c1cc2cnnnc2cc1Cl + Cl", "type": "chlorination of the aromatic ring", "heat_of_reaction_kcal_per_mol": -26.5}
{"reaction": "O=S(=O)(NC1CCCO1)c1ccc2nnncc2c1 + O[N+](=O)[O-] ⇌ O=[N+]([O-])c1nnnc2ccc(S(=O)(=O)NC3CCCO3)cc12 + O", "type": "nitration of the aromatic ring with nitric acid", "heat_of_reaction_kcal_per_mol": -21.9}
{"reaction": "O=S(=O)(NC1CCCO1)c1ccc2nnncc2c1 + ClCl ⇌ O=S(=O)(NC1CCC(Cl)O1)c1ccc2nnncc2c1 + Cl", "type": "chlorination of a saturated carbon", "heat_of_reaction_kcal_per_mol": -35.9}